## Reaction enthalpies from bond strengths (computed, gas phase, 298.15 K, bond dissociation enthalpies in kcal/mol, from a machine-learned potential, ±0.5 kcal/mol)

FCc1ccc(F)cc1 + chloromethane (CCl) -> fluoromethane (CF) + FCc1ccc(Cl)cc1
Broken: F-C in FCc1ccc(F)cc1 126.3, C-Cl in chloromethane (CCl) 83.6
Formed: F-C in fluoromethane (CF) 110.3, C-Cl in FCc1ccc(Cl)cc1 96.8
ΔH = 209.9 - 207.1 = 2.8 kcal/mol

Fc1ccc(Br)cc1 + water (O) -> Oc1ccc(Br)cc1 + hydrogen fluoride (F)
Broken: C-F in Fc1ccc(Br)cc1 126.4, O-H in water (O) 118.6
Formed: C-O in Oc1ccc(Br)cc1 111.6, F-H in hydrogen fluoride (F) 136.3
ΔH = 245.0 - 247.9 = -2.9 kcal/mol